Bond dissociation enthalpies (computed, gas phase, 298.15 K, ±0.5 kcal/mol)

**COC(=O)CC(=O)CN(C)C**

{"bond": "C-N", "radicals_formed": "[CH2]C(=O)CC(=O)OC + C[N]C", "bond_dissociation_enthalpy_kcal_per_mol": 74.9}
{"bond": "C-C", "radicals_formed": "COC(=O)C[C]=O + [CH2]N(C)C", "bond_dissociation_enthalpy_kcal_per_mol": 77.7}
{"bond": "C-C", "radicals_formed": "[CH2]C(=O)OC + CN(C)C[C]=O", "bond_dissociation_enthalpy_kcal_per_mol": 78.9}
{"bond": "C-H", "radicals_formed": "COC(=O)CC(=O)[CH]N(C)C + [H] (hydrogen atom)", "bond_dissociation_enthalpy_kcal_per_mol": 78.9}
{"bond": "C-N", "radicals_formed": "C[N]CC(=O)CC(=O)OC + [CH3] (methyl radical)", "bond_dissociation_enthalpy_kcal_per_mol": 79.0}
{"bond": "C-C", "radicals_formed": "CO[C]=O + [CH2]C(=O)CN(C)C", "bond_dissociation_enthalpy_kcal_per_mol": 87.5}
{"bond": "C-O", "radicals_formed": "[CH3] (methyl radical) + CN(C)CC(=O)CC([O])=O", "bond_dissociation_enthalpy_kcal_per_mol": 88.4}
{"bond": "C-H", "radicals_formed": "[CH2]N(C)CC(=O)CC(=O)OC + [H] (hydrogen atom)", "bond_dissociation_enthalpy_kcal_per_mol": 92.9}
{"bond": "C-H", "radicals_formed": "COC(=O)[CH]C(=O)CN(C)C + [H] (hydrogen atom)", "bond_dissociation_enthalpy_kcal_per_mol": 94.0}
{"bond": "C-H", "radicals_formed": "[CH2]OC(=O)CC(=O)CN(C)C + [H] (hydrogen atom)", "bond_dissociation_enthalpy_kcal_per_mol": 99.5}
{"bond": "C-O", "radicals_formed": "C[O] (methoxy radical) + CN(C)CC(=O)C[C]=O", "bond_dissociation_enthalpy_kcal_per_mol": 100.9}

**COC(=O)CC(=O)COC(C)=O**

{"bond": "C-C", "radicals_formed": "[CH2]C(=O)OC + CC(=O)OC[C]=O", "bond_dissociation_enthalpy_kcal_per_mol": 80.3}
{"bond": "C-O", "radicals_formed": "[CH2]C(=O)CC(=O)OC + CC([O])=O", "bond_dissociation_enthalpy_kcal_per_mol": 82.4}
{"bond": "C-C", "radicals_formed": "COC(=O)C[C]=O + [CH2]OC(C)=O", "bond_dissociation_enthalpy_kcal_per_mol": 83.8}
{"bond": "C-C", "radicals_formed": "CO[C]=O + [CH2]C(=O)COC(C)=O", "bond_dissociation_enthalpy_kcal_per_mol": 87.5}
{"bond": "C-O", "radicals_formed": "[CH3] (methyl radical) + CC(=O)OCC(=O)CC([O])=O", "bond_dissociation_enthalpy_kcal_per_mol": 89.3}
{"bond": "C-H", "radicals_formed": "COC(=O)CC(=O)[CH]OC(C)=O + [H] (hydrogen atom)", "bond_dissociation_enthalpy_kcal_per_mol": 90.3}
{"bond": "C-H", "radicals_formed": "COC(=O)[CH]C(=O)COC(C)=O + [H] (hydrogen atom)", "bond_dissociation_enthalpy_kcal_per_mol": 93.1}
{"bond": "C-C", "radicals_formed": "COC(=O)CC(=O)CO[C]=O + [CH3] (methyl radical)", "bond_dissociation_enthalpy_kcal_per_mol": 95.8}
{"bond": "C-O", "radicals_formed": "COC(=O)CC(=O)C[O] + C[C]=O (acetyl radical)", "bond_dissociation_enthalpy_kcal_per_mol": 99.3}
{"bond": "C-H", "radicals_formed": "[CH2]C(=O)OCC(=O)CC(=O)OC + [H] (hydrogen atom)", "bond_dissociation_enthalpy_kcal_per_mol": 99.3}
{"bond": "C-H", "radicals_formed": "[CH2]OC(=O)CC(=O)COC(C)=O + [H] (hydrogen atom)", "bond_dissociation_enthalpy_kcal_per_mol": 99.8}
{"bond": "C-O", "radicals_formed": "C[O] (methoxy radical) + CC(=O)OCC(=O)C[C]=O", "bond_dissociation_enthalpy_kcal_per_mol": 101.5}

**COC(=O)CC(=O)COP(=O)(O)O**

{"bond": "C-C", "radicals_formed": "[CH2]C(=O)OC + O=[C]COP(=O)(O)O", "bond_dissociation_enthalpy_kcal_per_mol": 83.4}
{"bond": "C-C", "radicals_formed": "CO[C]=O + [CH2]C(=O)COP(=O)(O)O", "bond_dissociation_enthalpy_kcal_per_mol": 87.7}
{"bond": "C-C", "radicals_formed": "COC(=O)C[C]=O + [CH2]OP(=O)(O)O", "bond_dissociation_enthalpy_kcal_per_mol": 88.6}
{"bond": "C-H", "radicals_formed": "COC(=O)CC(=O)[CH]OP(=O)(O)O + [H] (hydrogen atom)", "bond_dissociation_enthalpy_kcal_per_mol": 89.4}
{"bond": "C-O", "radicals_formed": "[CH2]C(=O)CC(=O)OC + [O]P(=O)(O)O", "bond_dissociation_enthalpy_kcal_per_mol": 90.3}
{"bond": "C-O", "radicals_formed": "[CH3] (methyl radical) + [O]C(=O)CC(=O)COP(=O)(O)O", "bond_dissociation_enthalpy_kcal_per_mol": 90.9}
{"bond": "C-H", "radicals_formed": "COC(=O)[CH]C(=O)COP(=O)(O)O + [H] (hydrogen atom)", "bond_dissociation_enthalpy_kcal_per_mol": 94.0}
{"bond": "C-H", "radicals_formed": "[CH2]OC(=O)CC(=O)COP(=O)(O)O + [H] (hydrogen atom)", "bond_dissociation_enthalpy_kcal_per_mol": 102.1}
{"bond": "C-O", "radicals_formed": "C[O] (methoxy radical) + O=[C]CC(=O)COP(=O)(O)O", "bond_dissociation_enthalpy_kcal_per_mol": 103.2}
{"bond": "O-P", "radicals_formed": "COC(=O)CC(=O)C[O] + O=[P](O)O", "bond_dissociation_enthalpy_kcal_per_mol": 115.8}
{"bond": "O-H", "radicals_formed": "COC(=O)CC(=O)COP([O])(=O)O + [H] (hydrogen atom)", "bond_dissociation_enthalpy_kcal_per_mol": 117.5}
{"bond": "O-P", "radicals_formed": "COC(=O)CC(=O)CO[P](=O)O + [OH] (hydroxyl radical)", "bond_dissociation_enthalpy_kcal_per_mol": 125.5}

**COC(=O)CC(=O)COS(C)(=O)=O**

{"bond": "C-S", "radicals_formed": "COC(=O)CC(=O)CO[S](=O)=O + [CH3] (methyl radical)", "bond_dissociation_enthalpy_kcal_per_mol": 79.6}
{"bond": "O-S", "radicals_formed": "COC(=O)CC(=O)C[O] + C[S](=O)=O", "bond_dissociation_enthalpy_kcal_per_mol": 80.9}
{"bond": "C-C", "radicals_formed": "[CH2]C(=O)OC + CS(=O)(=O)OC[C]=O", "bond_dissociation_enthalpy_kcal_per_mol": 81.2}
{"bond": "C-O", "radicals_formed": "[CH2]C(=O)CC(=O)OC + CS([O])(=O)=O", "bond_dissociation_enthalpy_kcal_per_mol": 81.6}
{"bond": "C-C", "radicals_formed": "COC(=O)C[C]=O + [CH2]OS(C)(=O)=O", "bond_dissociation_enthalpy_kcal_per_mol": 85.1}
{"bond": "C-C", "radicals_formed": "CO[C]=O + [CH2]C(=O)COS(C)(=O)=O", "bond_dissociation_enthalpy_kcal_per_mol": 87.7}
{"bond": "C-O", "radicals_formed": "[CH3] (methyl radical) + CS(=O)(=O)OCC(=O)CC([O])=O", "bond_dissociation_enthalpy_kcal_per_mol": 89.7}
{"bond": "C-H", "radicals_formed": "COC(=O)CC(=O)[CH]OS(C)(=O)=O + [H] (hydrogen atom)", "bond_dissociation_enthalpy_kcal_per_mol": 91.6}
{"bond": "C-H", "radicals_formed": "COC(=O)[CH]C(=O)COS(C)(=O)=O + [H] (hydrogen atom)", "bond_dissociation_enthalpy_kcal_per_mol": 93.6}
{"bond": "C-H", "radicals_formed": "[CH2]OC(=O)CC(=O)COS(C)(=O)=O + [H] (hydrogen atom)", "bond_dissociation_enthalpy_kcal_per_mol": 101.0}
{"bond": "C-O", "radicals_formed": "C[O] (methoxy radical) + CS(=O)(=O)OCC(=O)C[C]=O", "bond_dissociation_enthalpy_kcal_per_mol": 102.2}
{"bond": "C-H", "radicals_formed": "[CH2]S(=O)(=O)OCC(=O)CC(=O)OC + [H] (hydrogen atom)", "bond_dissociation_enthalpy_kcal_per_mol": 105.2}

**COC(=O)CC(=O)CP(C)C**

{"bond": "C-P", "radicals_formed": "[CH2]C(=O)CC(=O)OC + C[P]C", "bond_dissociation_enthalpy_kcal_per_mol": 69.2}
{"bond": "C-P", "radicals_formed": "COC(=O)CC(=O)C[P]C + [CH3] (methyl radical)", "bond_dissociation_enthalpy_kcal_per_mol": 74.2}
{"bond": "C-C", "radicals_formed": "[CH2]C(=O)OC + CP(C)C[C]=O", "bond_dissociation_enthalpy_kcal_per_mol": 78.8}
{"bond": "C-C", "radicals_formed": "COC(=O)C[C]=O + [CH2]P(C)C", "bond_dissociation_enthalpy_kcal_per_mol": 81.6}
{"bond": "C-C", "radicals_formed": "CO[C]=O + [CH2]C(=O)CP(C)C", "bond_dissociation_enthalpy_kcal_per_mol": 86.9}
{"bond": "C-O", "radicals_formed": "[CH3] (methyl radical) + CP(C)CC(=O)CC([O])=O", "bond_dissociation_enthalpy_kcal_per_mol": 88.9}
{"bond": "C-H", "radicals_formed": "COC(=O)CC(=O)[CH]P(C)C + [H] (hydrogen atom)", "bond_dissociation_enthalpy_kcal_per_mol": 89.0}
{"bond": "C-H", "radicals_formed": "COC(=O)[CH]C(=O)CP(C)C + [H] (hydrogen atom)", "bond_dissociation_enthalpy_kcal_per_mol": 92.8}
{"bond": "C-H", "radicals_formed": "[CH2]P(C)CC(=O)CC(=O)OC + [H] (hydrogen atom)", "bond_dissociation_enthalpy_kcal_per_mol": 98.7}
{"bond": "C-H", "radicals_formed": "[CH2]OC(=O)CC(=O)CP(C)C + [H] (hydrogen atom)", "bond_dissociation_enthalpy_kcal_per_mol": 100.2}
{"bond": "C-O", "radicals_formed": "C[O] (methoxy radical) + CP(C)CC(=O)C[C]=O", "bond_dissociation_enthalpy_kcal_per_mol": 100.5}

**COC(=O)CC(=O)C[N+](=O)[O-]**

{"bond": "C-N", "radicals_formed": "[CH2]C(=O)CC(=O)OC + O=[N+][O-]", "bond_dissociation_enthalpy_kcal_per_mol": 51.7}
{"bond": "C-C", "radicals_formed": "[CH2]C(=O)OC + O=[C]C[N+](=O)[O-]", "bond_dissociation_enthalpy_kcal_per_mol": 80.7}
{"bond": "C-C", "radicals_formed": "COC(=O)C[C]=O + [CH2][N+](=O)[O-]", "bond_dissociation_enthalpy_kcal_per_mol": 81.5}
{"bond": "C-C", "radicals_formed": "CO[C]=O + [CH2]C(=O)C[N+](=O)[O-]", "bond_dissociation_enthalpy_kcal_per_mol": 86.0}
{"bond": "C-O", "radicals_formed": "[CH3] (methyl radical) + [O]C(=O)CC(=O)C[N+](=O)[O-]", "bond_dissociation_enthalpy_kcal_per_mol": 91.0}
{"bond": "C-H", "radicals_formed": "COC(=O)[CH]C(=O)C[N+](=O)[O-] + [H] (hydrogen atom)", "bond_dissociation_enthalpy_kcal_per_mol": 92.2}
{"bond": "C-H", "radicals_formed": "COC(=O)CC(=O)[CH][N+](=O)[O-] + [H] (hydrogen atom)", "bond_dissociation_enthalpy_kcal_per_mol": 94.6}
{"bond": "C-H", "radicals_formed": "[CH2]OC(=O)CC(=O)C[N+](=O)[O-] + [H] (hydrogen atom)", "bond_dissociation_enthalpy_kcal_per_mol": 100.3}
{"bond": "C-O", "radicals_formed": "C[O] (methoxy radical) + O=[C]CC(=O)C[N+](=O)[O-]", "bond_dissociation_enthalpy_kcal_per_mol": 101.7}

**COC(=O)CC(=O)C[Si](C)(C)C**

{"bond": "C-C", "radicals_formed": "[CH2]C(=O)OC + C[Si](C)(C)C[C]=O", "bond_dissociation_enthalpy_kcal_per_mol": 78.4}
{"bond": "C-C", "radicals_formed": "COC(=O)C[C]=O + [CH2][Si](C)(C)C", "bond_dissociation_enthalpy_kcal_per_mol": 86.3}
{"bond": "C-C", "radicals_formed": "CO[C]=O + [CH2]C(=O)C[Si](C)(C)C", "bond_dissociation_enthalpy_kcal_per_mol": 87.1}
{"bond": "C-Si", "radicals_formed": "[CH2]C(=O)CC(=O)OC + C[Si](C)C", "bond_dissociation_enthalpy_kcal_per_mol": 88.7}
{"bond": "C-O", "radicals_formed": "[CH3] (methyl radical) + C[Si](C)(C)CC(=O)CC([O])=O", "bond_dissociation_enthalpy_kcal_per_mol": 88.8}
{"bond": "C-H", "radicals_formed": "COC(=O)[CH]C(=O)C[Si](C)(C)C + [H] (hydrogen atom)", "bond_dissociation_enthalpy_kcal_per_mol": 92.3}
{"bond": "C-Si", "radicals_formed": "COC(=O)CC(=O)C[Si](C)C + [CH3] (methyl radical)", "bond_dissociation_enthalpy_kcal_per_mol": 92.7}
{"bond": "C-H", "radicals_formed": "COC(=O)CC(=O)[CH][Si](C)(C)C + [H] (hydrogen atom)", "bond_dissociation_enthalpy_kcal_per_mol": 95.2}
{"bond": "C-H", "radicals_formed": "[CH2]OC(=O)CC(=O)C[Si](C)(C)C + [H] (hydrogen atom)", "bond_dissociation_enthalpy_kcal_per_mol": 99.6}
{"bond": "C-O", "radicals_formed": "C[O] (methoxy radical) + C[Si](C)(C)CC(=O)C[C]=O", "bond_dissociation_enthalpy_kcal_per_mol": 100.6}
{"bond": "C-H", "radicals_formed": "[CH2][Si](C)(C)CC(=O)CC(=O)OC + [H] (hydrogen atom)", "bond_dissociation_enthalpy_kcal_per_mol": 101.3}

**COCC(=O)CC#N**

{"bond": "C-C", "radicals_formed": "COC[C]=O + [CH2]C#N", "bond_dissociation_enthalpy_kcal_per_mol": 74.9}
{"bond": "C-O", "radicals_formed": "C[O] (methoxy radical) + [CH2]C(=O)CC#N", "bond_dissociation_enthalpy_kcal_per_mol": 77.8}
{"bond": "C-C", "radicals_formed": "[CH2]OC + N#CC[C]=O", "bond_dissociation_enthalpy_kcal_per_mol": 81.7}
{"bond": "C-H", "radicals_formed": "CO[CH]C(=O)CC#N + [H] (hydrogen atom)", "bond_dissociation_enthalpy_kcal_per_mol": 83.6}
{"bond": "C-O", "radicals_formed": "[CH3] (methyl radical) + N#CCC(=O)C[O]", "bond_dissociation_enthalpy_kcal_per_mol": 84.8}
{"bond": "C-H", "radicals_formed": "COCC(=O)[CH]C#N + [H] (hydrogen atom)", "bond_dissociation_enthalpy_kcal_per_mol": 90.0}
{"bond": "C-H", "radicals_formed": "[CH2]OCC(=O)CC#N + [H] (hydrogen atom)", "bond_dissociation_enthalpy_kcal_per_mol": 97.8}
{"bond": "C-C", "radicals_formed": "[CH2]C(=O)COC + [C]#N", "bond_dissociation_enthalpy_kcal_per_mol": 111.8}